# Bond strengths (computed, gas phase, 298.15 K, some bonds left out, ±2 kJ/mol)

## OC1CC1OC(F)(F)F

bond	radicals formed	bond dissociation enthalpy (kJ/mol)
C-O	[OH] + FC(F)(F)OC1[CH]C1	430.0
C-O	OC1[CH]C1 + [O]C(F)(F)F	444.9
C-F	OC1CC1O[C](F)F + [F]	537.1
O-H	[O]C1CC1OC(F)(F)F + [H]	400.8
C-H	O[C]1CC1OC(F)(F)F + [H]	431.5
C-H	OC1[CH]C1OC(F)(F)F + [H]	461.0
C-H	OC1C[C]1OC(F)(F)F + [H]	449.3

## NC(=O)C1CCC1Br

bond	radicals formed	bond dissociation enthalpy (kJ/mol)
C-N	[NH2] + O=[C]C1CCC1Br	421.5
C-C	N[C]=O + BrC1[CH]CC1	366.8
C-Br	NC(=O)C1[CH]CC1 + [Br]	310.1
N-H	[NH]C(=O)C1CCC1Br + [H]	473.9
C-H	NC(=O)[C]1CCC1Br + [H]	392.9
C-H	NC(=O)C1[CH]CC1Br + [H]	427.6
C-H	NC(=O)C1C[CH]C1Br + [H]	419.3
C-H	NC(=O)C1CC[C]1Br + [H]	412.2

## CCCOC(=O)NCCl

bond	radicals formed	bond dissociation enthalpy (kJ/mol)
C-C	[CH3] + [CH2]COC(=O)NCCl	379.7
C-C	[CH2]C + [CH2]OC(=O)NCCl	375.1
C-O	[CH2]CC + [O]C(=O)NCCl	382.9
C-O	CCC[O] + O=[C]NCCl	423.7
C-N	CCCO[C]=O + [NH]CCl	423.8
C-N	CCCOC([NH])=O + [CH2]Cl	399.1
C-Cl	[CH2]NC(=O)OCCC + [Cl]	331.1
C-H	[CH2]CCOC(=O)NCCl + [H]	425.8
C-H	C[CH]COC(=O)NCCl + [H]	418.2
C-H	CC[CH]OC(=O)NCCl + [H]	412.3
N-H	CCCOC(=O)[N]CCl + [H]	460.2
C-H	CCCOC(=O)N[CH]Cl + [H]	400.8

## C=CC(CC)NC=Cc1ccco1

bond	radicals formed	bond dissociation enthalpy (kJ/mol)
C-C	[CH]=C + CC[CH]NC=Cc1ccco1	381.9
C-C	C=C[CH]NC=Cc1ccco1 + [CH2]C	273.9
C-C	[CH2]C(C=C)NC=Cc1ccco1 + [CH3]	378.4
C-N	C=C[CH]CC + [NH]C=Cc1ccco1	215.7
C-N	C=CC([NH])CC + [CH]=Cc1ccco1	434.0
C-C	[CH]=CNC(C=C)CC + [c]1ccco1	544.0
C-H	[CH]=CC(CC)NC=Cc1ccco1 + [H]	465.7
C-H	C=[C]C(CC)NC=Cc1ccco1 + [H]	457.2
C-H	C=C[C](CC)NC=Cc1ccco1 + [H]	317.7
C-H	C=CC([CH]C)NC=Cc1ccco1 + [H]	414.0
C-H	[CH2]CC(C=C)NC=Cc1ccco1 + [H]	425.1
N-H	C=CC(CC)[N]C=Cc1ccco1 + [H]	331.0
C-H	C=CC(CC)N[C]=Cc1ccco1 + [H]	449.3
C-H	C=CC(CC)NC=[C]c1ccco1 + [H]	452.0
C-H	C=CC(CC)NC=Cc1[c]cco1 + [H]	502.7
C-H	C=CC(CC)NC=Cc1c[c]co1 + [H]	500.7
C-H	C=CC(CC)NC=Cc1cc[c]o1 + [H]	501.3

## C=CC(CC(C=C)S(C)(=O)=O)C(=C)C

bond	radicals formed	bond dissociation enthalpy (kJ/mol)
C-C	[CH]=C + C=CC(C[CH]C(=C)C)S(C)(=O)=O	365.8
C-C	C=C[CH]C(=C)C + [CH2]C(C=C)S(C)(=O)=O	280.9
C-C	[CH2]C(C=C)C(=C)C + C=C[CH]S(C)(=O)=O	332.7
C-C	C=CC(C[CH]S(C)(=O)=O)C(=C)C + [CH]=C	428.6
C-S	C=C[CH]CC(C=C)C(=C)C + C[S](=O)=O	250.1
C-S	C=CC(CC(C=C)[S](=O)=O)C(=C)C + [CH3]	301.2
C-C	C=C[CH]CC(C=C)S(C)(=O)=O + C=[C]C	354.5
C-C	C=[C]C(C=C)CC(C=C)S(C)(=O)=O + [CH3]	419.8
C-H	[CH]=CC(CC(C=C)S(C)(=O)=O)C(=C)C + [H]	463.9
C-H	C=[C]C(CC(C=C)S(C)(=O)=O)C(=C)C + [H]	452.5
C-H	C=C[C](CC(C=C)S(C)(=O)=O)C(=C)C + [H]	334.6
C-H	C=CC([CH]C(C=C)S(C)(=O)=O)C(=C)C + [H]	415.6
C-H	C=C[C](CC(C=C)C(=C)C)S(C)(=O)=O + [H]	366.0
C-H	C=[C]C(CC(C=C)C(=C)C)S(C)(=O)=O + [H]	461.1
C-H	[CH]=CC(CC(C=C)C(=C)C)S(C)(=O)=O + [H]	468.2
C-H	[CH2]S(=O)(=O)C(C=C)CC(C=C)C(=C)C + [H]	437.3
C-H	[CH]=C(C)C(C=C)CC(C=C)S(C)(=O)=O + [H]	468.4
C-H	[CH2]C(=C)C(C=C)CC(C=C)S(C)(=O)=O + [H]	380.9

## O=C(CC1CC1)Nc1cccc(Cl)c1

bond	radicals formed	bond dissociation enthalpy (kJ/mol)
C-C	O=[C]Nc1cccc(Cl)c1 + [CH2]C1CC1	359.1
C-C	[CH2]C(=O)Nc1cccc(Cl)c1 + [CH]1CC1	400.1
C-N	O=[C]CC1CC1 + [NH]c1cccc(Cl)c1	354.9
C-N	[NH]C(=O)CC1CC1 + Clc1c[c]ccc1	465.0
C-Cl	O=C(CC1CC1)Nc1c[c]ccc1 + [Cl]	405.0
C-H	O=C([CH]C1CC1)Nc1cccc(Cl)c1 + [H]	390.6
C-H	O=C(C[C]1CC1)Nc1cccc(Cl)c1 + [H]	444.7
C-H	O=C(CC1[CH]C1)Nc1cccc(Cl)c1 + [H]	456.4
N-H	O=C(CC1CC1)[N]c1cccc(Cl)c1 + [H]	410.5
C-H	O=C(CC1CC1)Nc1[c]ccc(Cl)c1 + [H]	476.1
C-H	O=C(CC1CC1)Nc1c[c]cc(Cl)c1 + [H]	471.7
C-H	O=C(CC1CC1)Nc1cc[c]c(Cl)c1 + [H]	481.8
C-H	O=C(CC1CC1)Nc1[c]c(Cl)ccc1 + [H]	480.5